Bond strengths, computed (isolated molecules, 298.15 K, some bonds left out, ±2 kJ/mol)

CS(=O)(=O)C=CCC(F)(F)F

bond: radicals formed | bond dissociation enthalpy (kJ/mol)
C-F: CS(=O)(=O)C=CC[C](F)F + [F] | 533.2
C-H: CS(=O)(=O)[C]=CCC(F)(F)F + [H] | 467.6
C-H: CS(=O)(=O)C=[C]CC(F)(F)F + [H] | 452.1
C-H: [CH2]S(=O)(=O)C=CCC(F)(F)F + [H] | 436.5
C-C: [CH]=CS(C)(=O)=O + [CH2]C(F)(F)F | 431.9
C-H: CS(=O)(=O)C=C[CH]C(F)(F)F + [H] | 376.5
C-C: [CH2]C=CS(C)(=O)=O + F[C](F)F | 356.0
C-S: C[S](=O)=O + [CH]=CCC(F)(F)F | 337.0
C-S: [CH3] + O=[S](=O)C=CCC(F)(F)F | 303.9

O=C(C=C(O)CCO)CB(O)O

B-O: O=C(C=C(O)CCO)C[B]O + [OH] | 628.3
C-O: O=C(C=[C]CCO)CB(O)O + [OH] | 503.5
C-H: O=C([C]=C(O)CCO)CB(O)O + [H] | 489.4
O-H: [O]B(O)CC(=O)C=C(O)CCO + [H] | 484.9
C-C: O=[C]CB(O)O + [CH]=C(O)CCO | 460.5
O-H: [O]CCC(O)=CC(=O)CB(O)O + [H] | 441.3
C-B: [CH2]C(=O)C=C(O)CCO + O[B]O | 425.4
O-H: [O]C(=CC(=O)CB(O)O)CCO + [H] | 397.0
C-O: [CH2]CC(O)=CC(=O)CB(O)O + [OH] | 395.8
C-H: O=C(C=C(O)C[CH]O)CB(O)O + [H] | 391.8
C-H: O=C([CH]B(O)O)C=C(O)CCO + [H] | 382.7
C-H: O=C(C=C(O)[CH]CO)CB(O)O + [H] | 379.4
C-C: O=[C]C=C(O)CCO + [CH2]B(O)O | 370.7
C-C: [CH2]C(O)=CC(=O)CB(O)O + [CH2]O | 316.2

CC(=O)NC1CCCC2CCC21

N-H: CC(=O)[N]C1CCCC2CCC21 + [H] | 449.8
C-H: CC(=O)NC1CCCC2C[CH]C21 + [H] | 423.3
C-H: CC(=O)NC1CCCC2[CH]CC21 + [H] | 422.2
C-H: CC(=O)NC1[CH]CCC2CCC21 + [H] | 417.3
C-H: CC(=O)NC1CCCC2CC[C]21 + [H] | 414.7
C-H: CC(=O)NC1C[CH]CC2CCC21 + [H] | 413.8
C-H: [CH2]C(=O)NC1CCCC2CCC21 + [H] | 412.9
C-H: CC(=O)NC1CCC[C]2CCC21 + [H] | 409.4
C-H: CC(=O)NC1CC[CH]C2CCC21 + [H] | 408.6
C-N: C[C]=O + [NH]C1CCCC2CCC12 | 408.3
C-N: CC([NH])=O + [CH]1CCCC2CCC12 | 396.1
C-H: CC(=O)N[C]1CCCC2CCC12 + [H] | 387.4
C-C: [CH3] + O=[C]NC1CCCC2CCC21 | 367.8

COC(=O)C1COC(C(=O)OC)C1

C-O: C[O] + COC(=O)C1CC([C]=O)CO1 | 425.2
C-H: COC(=O)C1[CH]C(C(=O)OC)OC1 + [H] | 422.2
C-H: [CH2]OC(=O)C1COC(C(=O)OC)C1 + [H] | 420.4
C-O: COC(=O)C1COC([C]=O)C1 + C[O] | 419.8
C-H: [CH2]OC(=O)C1CC(C(=O)OC)CO1 + [H] | 419.0
C-H: COC(=O)C1[CH]OC(C(=O)OC)C1 + [H] | 396.8
C-C: CO[C]=O + COC(=O)C1C[CH]CO1 | 385.9
C-H: COC(=O)[C]1COC(C(=O)OC)C1 + [H] | 384.1
C-O: COC(=O)C1COC(C([O])=O)C1 + [CH3] | 372.7
C-O: [CH3] + COC(=O)C1CC(C([O])=O)CO1 | 371.3
C-C: COC(=O)C1C[CH]OC1 + CO[C]=O | 368.6
C-H: COC(=O)[C]1CC(C(=O)OC)CO1 + [H] | 361.1

C=Cc1cccc(OCC(=O)OC)c1

C-C: [CH]=C + COC(=O)COc1c[c]ccc1 | 486.6
C-H: C=Cc1[c]ccc(OCC(=O)OC)c1 + [H] | 475.4
C-H: C=Cc1cc[c]c(OCC(=O)OC)c1 + [H] | 473.7
C-H: C=Cc1c[c]cc(OCC(=O)OC)c1 + [H] | 471.8
C-H: C=Cc1[c]c(OCC(=O)OC)ccc1 + [H] | 468.4
C-H: [CH]=Cc1cccc(OCC(=O)OC)c1 + [H] | 466.2
C-H: C=[C]c1cccc(OCC(=O)OC)c1 + [H] | 433.5
C-O: C=Cc1c[c]ccc1 + COC(=O)C[O] | 430.4
C-O: C=Cc1cccc(OC[C]=O)c1 + C[O] | 419.7
C-H: [CH2]OC(=O)COc1cccc(C=C)c1 + [H] | 418.0
C-H: C=Cc1cccc(O[CH]C(=O)OC)c1 + [H] | 375.4
C-O: C=Cc1cccc(OCC([O])=O)c1 + [CH3] | 373.6
C-C: [CH2]Oc1cccc(C=C)c1 + CO[C]=O | 370.6
C-O: C=Cc1cccc([O])c1 + [CH2]C(=O)OC | 253.3